Computed acidities (gas phase, 298.15 K, ±0.5 kcal/mol):

**COCC(O)(O)P(C)C**

ion formed,atom,deprotonation enthalpy (kcal/mol)
COCC([O-])(O)P(C)C,O,352.5

**N#Cc1ccc(O)cn1**

ion formed,atom,deprotonation enthalpy (kcal/mol)
N#Cc1ccc([O-])cn1,O,326.4

**CSN1CCN(N)CC1**

ion formed,atom,deprotonation enthalpy (kcal/mol)
CSN1CCN([NH-])CC1,N,386.3

**CC(=O)OOCC#N**

ion formed,atom,deprotonation enthalpy (kcal/mol)
[CH2-]C(=O)OOCC#N,C,355.2

**OCCCc1cscn1**

ion formed,atom,deprotonation enthalpy (kcal/mol)
[O-]CCCc1cscn1,O,369.8

**C#CCCC(=O)N(C)C**

ion formed,atom,deprotonation enthalpy (kcal/mol)
C#CC[CH-]C(=O)N(C)C,C,370.7
[C-]#CCCC(=O)N(C)C,C,374.7